Computed vibrations (isolated molecules, harmonic)

CN(O)[C@@H]1[C@H](CCCCO)[C@@H](/C=N/O)[C@H]1/C(=N\O)C(F)(F)F, C12H20F3N3O4

Harmonic vibrations (cm^-1): 33, 48, 50, 65, 73, 90, 102, 107, 114, 125, 139, 146, 158, 187, 190, 206, 214, 247, 253, 265, 281, 304, 314, 354, 371, 379, 400, 408, 429, 440, 447, 455, 474, 517, 532, 539, 557, 586, 612, 658, 689, 736, 751, 792, 801, 820, 844, 871, 908, 916, 932, 954, 978, 995, 1008, 1023, 1024, 1065, 1085, 1092, 1098, 1108, 1116, 1143, 1155, 1159, 1164, 1179, 1193, 1214, 1228, 1244, 1256, 1266, 1285, 1288, 1295, 1311, 1321, 1335, 1349, 1358, 1365, 1377, 1397, 1413, 1416, 1421, 1426, 1435, 1439, 1450, 1487, 1488, 1489, 1506, 1512, 1516, 1690, 1693, 3009, 3012, 3027, 3032, 3032, 3062, 3072, 3077, 3090, 3092, 3097, 3106, 3107, 3127, 3137, 3149, 3780, 3829, 3829, 3831
Zero-point energy: 211.9 kcal/mol
Entropy at 298.15 K (vibrations below 60 cm^-1 counted as 60): 664.6 J/(mol K)
Rotational constants (GHz): 0.355, 0.221, 0.172

CN(O)[C@@H]1[C@@H](Cl)C[C@@H]1Br, C5H9BrClNO

Harmonic vibrations (cm^-1): 69, 79, 114, 157, 210, 236, 263, 326, 336, 380, 407, 476, 538, 589, 643, 799, 879, 907, 966, 984, 1027, 1043, 1084, 1118, 1154, 1166, 1199, 1223, 1246, 1262, 1278, 1284, 1318, 1362, 1396, 1452, 1482, 1486, 1513, 2992, 3007, 3082, 3109, 3130, 3154, 3159, 3166, 3800
Zero-point energy: 88.7 kcal/mol
Entropy at 298.15 K (vibrations below 60 cm^-1 counted as 60): 420.4 J/(mol K)
Rotational constants (GHz): 1.328, 0.654, 0.480